Bond dissociation enthalpies, calculated (gas phase, 298.15 K, some bonds left out, ±0.03 eV)

**CC(=O)C1CCC(C=O)CC1N**

bond	radicals formed	bond dissociation enthalpy (eV)
N-H	CC(=O)C1CCC(C=O)CC1[NH] + [H]	4.402
C-H	CC(=O)C1C[CH]C(C=O)CC1N + [H]	4.336
C-H	CC(=O)C1[CH]CC(C=O)CC1N + [H]	4.309
C-H	[CH2]C(=O)C1CCC(C=O)CC1N + [H]	4.203
C-H	CC(=O)C1CCC(C=O)C[C]1N + [H]	3.991
C-H	CC(=O)[C]1CCC(C=O)CC1N + [H]	3.974
C-H	CC(=O)C1CCC([C]=O)CC1N + [H]	3.876
C-N	CC(=O)C1[CH]CC(C=O)CC1 + [NH2]	3.844
C-H	CC(=O)C1CC[C](C=O)CC1N + [H]	3.771
C-C	[CH3] + NC1CC(C=O)CCC1[C]=O	3.682
C-C	C[C]=O + NC1[CH]CCC(C=O)C1	3.646
C-C	CC(=O)C1CC[CH]CC1N + [CH]=O	3.583

**CC(=O)C1CCC(CO)CC1C1CC1**

bond	radicals formed	bond dissociation enthalpy (eV)
C-H	CC(=O)C1CCC(CO)CC1C1[CH]C1 + [H]	4.720
C-H	CC(=O)C1CCC(CO)CC1[C]1CC1 + [H]	4.611
O-H	CC(=O)C1CCC(C[O])CC1C1CC1 + [H]	4.529
C-H	CC(=O)C1CCC(CO)[CH]C1C1CC1 + [H]	4.326
C-H	CC(=O)C1[CH]CC(CO)CC1C1CC1 + [H]	4.315
C-C	CC(=O)C1[CH]CC(CO)CC1 + [CH]1CC1	4.306
C-H	CC(=O)C1C[CH]C(CO)CC1C1CC1 + [H]	4.296
C-H	CC(=O)C1CC[C](CO)CC1C1CC1 + [H]	4.232
C-H	CC(=O)C1CCC(CO)C[C]1C1CC1 + [H]	4.206
C-H	[CH2]C(=O)C1CCC(CO)CC1C1CC1 + [H]	4.164
C-H	CC(=O)C1CCC([CH]O)CC1C1CC1 + [H]	4.137
C-O	[CH2]C1CCC(C(C)=O)C(C2CC2)C1 + [OH]	4.079
C-H	CC(=O)[C]1CCC(CO)CC1C1CC1 + [H]	3.948
C-C	CC(=O)C1CC[CH]CC1C1CC1 + [CH2]O	3.728
C-C	[CH3] + O=[C]C1CCC(CO)CC1C1CC1	3.649
C-C	C[C]=O + OCC1CC[CH]C(C2CC2)C1	3.609

**CC(=O)C1CCC([N+](=O)[O-])C(Cl)C1**

bond	radicals formed	bond dissociation enthalpy (eV)
C-H	CC(=O)C1C[CH]C([N+](=O)[O-])C(Cl)C1 + [H]	4.382
C-H	CC(=O)C1[CH]CC([N+](=O)[O-])C(Cl)C1 + [H]	4.325
C-H	CC(=O)C1[CH]C(Cl)C([N+](=O)[O-])CC1 + [H]	4.316
C-H	[CH2]C(=O)C1CCC([N+](=O)[O-])C(Cl)C1 + [H]	4.165
C-H	CC(=O)C1CC[C]([N+](=O)[O-])C(Cl)C1 + [H]	4.100
C-H	CC(=O)[C]1CCC([N+](=O)[O-])C(Cl)C1 + [H]	3.920
C-C	[CH3] + O=[C]C1CCC([N+](=O)[O-])C(Cl)C1	3.682
C-Cl	CC(=O)C1C[CH]C([N+](=O)[O-])CC1 + [Cl]	3.673
C-C	C[C]=O + O=[N+]([O-])C1CC[CH]CC1Cl	3.543
C-N	CC(=O)C1CC[CH]C(Cl)C1 + O=[N+][O-]	2.551

**CC(=O)NC1CC(C(N)=O)CCC1C(C)C**

bond	radicals formed	bond dissociation enthalpy (eV)
N-H	CC(=O)NC1CC(C([NH])=O)CCC1C(C)C + [H]	4.873
N-H	CC(=O)[N]C1CC(C(N)=O)CCC1C(C)C + [H]	4.661
C-H	[CH2]C(=O)NC1CC(C(N)=O)CCC1C(C)C + [H]	4.340
C-H	CC(=O)NC1[CH]C(C(N)=O)CCC1C(C)C + [H]	4.339
C-H	CC(=O)NC1CC(C(N)=O)[CH]CC1C(C)C + [H]	4.337
C-H	[CH2]C(C)C1CCC(C(N)=O)CC1NC(C)=O + [H]	4.335
C-N	CC(=O)NC1CC([C]=O)CCC1C(C)C + [NH2]	4.318
C-H	CC(=O)NC1CC(C(N)=O)C[CH]C1C(C)C + [H]	4.264
C-H	CC(=O)NC1CC(C(N)=O)CC[C]1C(C)C + [H]	4.247
C-N	C[C]=O + CC(C)C1CCC(C(N)=O)CC1[NH]	4.225
C-N	CC([NH])=O + CC(C)C1[CH]CC(C(N)=O)CC1	4.184
C-H	C[C](C)C1CCC(C(N)=O)CC1NC(C)=O + [H]	4.155
C-H	CC(=O)NC1C[C](C(N)=O)CCC1C(C)C + [H]	4.034
C-H	CC(=O)N[C]1CC(C(N)=O)CCC1C(C)C + [H]	3.991
C-C	[CH3] + CC(C)C1CCC(C(N)=O)CC1N[C]=O	3.854
C-C	CC(=O)NC1C[CH]CCC1C(C)C + N[C]=O	3.760
C-C	CC(=O)NC1[CH]CCC(C(N)=O)C1 + C[CH]C	3.677
C-C	C[CH]C1CCC(C(N)=O)CC1NC(C)=O + [CH3]	3.661

**CC(=O)NC1CC(CN)CCC1OC(C)=O**

bond	radicals formed	bond dissociation enthalpy (eV)
N-H	CC(=O)[N]C1CC(CN)CCC1OC(C)=O + [H]	4.700
C-H	CC(=O)NC1CC(CN)CC[C]1OC(C)=O + [H]	4.412
C-H	CC(=O)NC1CC(CN)C[CH]C1OC(C)=O + [H]	4.408
C-H	CC(=O)NC1[CH]C(CN)CCC1OC(C)=O + [H]	4.381
N-H	CC(=O)NC1CC(C[NH])CCC1OC(C)=O + [H]	4.362
C-H	[CH2]C(=O)NC1CC(CN)CCC1OC(C)=O + [H]	4.359
C-H	[CH2]C(=O)OC1CCC(CN)CC1NC(C)=O + [H]	4.352
C-H	CC(=O)NC1CC(CN)[CH]CC1OC(C)=O + [H]	4.338
C-N	CC([NH])=O + CC(=O)OC1[CH]CC(CN)CC1	4.329
C-N	C[C]=O + CC(=O)OC1CCC(CN)CC1[NH]	4.286
C-H	CC(=O)NC1C[C](CN)CCC1OC(C)=O + [H]	4.243
C-H	CC(=O)N[C]1CC(CN)CCC1OC(C)=O + [H]	4.187
C-C	CC(=O)NC1CC(CN)CCC1O[C]=O + [CH3]	4.136
C-O	CC(=O)NC1[CH]CCC(CN)C1 + CC([O])=O	4.029
C-C	[CH3] + CC(=O)OC1CCC(CN)CC1N[C]=O	3.864
C-N	[CH2]C1CCC(OC(C)=O)C(NC(C)=O)C1 + [NH2]	3.729
C-C	CC(=O)NC1C[CH]CCC1OC(C)=O + [CH2]N	3.566

**CC(=O)NC1CC(CO)CCC1CN**

bond	radicals formed	bond dissociation enthalpy (eV)
N-H	CC(=O)[N]C1CC(CO)CCC1CN + [H]	4.685
O-H	CC(=O)NC1CC(C[O])CCC1CN + [H]	4.531
C-H	CC(=O)NC1[CH]C(CO)CCC1CN + [H]	4.363
N-H	CC(=O)NC1CC(CO)CCC1C[NH] + [H]	4.319
C-N	C[C]=O + [NH]C1CC(CO)CCC1CN	4.259
C-H	CC(=O)NC1CC(CO)C[CH]C1CN + [H]	4.257
C-H	[CH2]C(=O)NC1CC(CO)CCC1CN + [H]	4.246
C-H	CC(=O)NC1CC(CO)CC[C]1CN + [H]	4.242
C-H	CC(=O)NC1CC(CO)[CH]CC1CN + [H]	4.241
C-N	CC([NH])=O + NCC1[CH]CC(CO)CC1	4.238
C-H	CC(=O)NC1C[C](CO)CCC1CN + [H]	4.219
C-H	CC(=O)NC1CC([CH]O)CCC1CN + [H]	4.166
C-O	[CH2]C1CCC(CN)C(NC(C)=O)C1 + [OH]	4.070
C-H	CC(=O)N[C]1CC(CO)CCC1CN + [H]	4.036
C-H	CC(=O)NC1CC(CO)CCC1[CH]N + [H]	3.997
C-C	[CH3] + NCC1CCC(CO)CC1N[C]=O	3.804
C-N	[CH2]C1CCC(CO)CC1NC(C)=O + [NH2]	3.749
C-C	CC(=O)NC1C[CH]CCC1CN + [CH2]O	3.696
C-C	CC(=O)NC1[CH]CCC(CO)C1 + [CH2]N	3.605